Geometry and vibrations, computed (gas phase, Å, at the energy minimum)

**FC(F)(F)N(Cc1cnncn1)C1CCCC1, C10H13F3N4**

Harmonic vibrations (cm^-1): 19, 28, 37, 47, 73, 91, 151, 160, 193, 232, 282, 320, 342, 362, 390, 433, 454, 510, 533, 597, 627, 634, 662, 678, 713, 769, 791, 836, 860, 868, 897, 915, 924, 978, 986, 990, 996, 998, 1009, 1067, 1070, 1086, 1121, 1139, 1152, 1185, 1211, 1219, 1238, 1255, 1262, 1270, 1293, 1312, 1320, 1325, 1328, 1344, 1348, 1360, 1379, 1403, 1426, 1471, 1489, 1494, 1503, 1507, 1529, 1575, 1602, 2970, 3044, 3052, 3061, 3062, 3073, 3102, 3110, 3116, 3125, 3139, 3206, 3214
Zero-point energy: 622 kJ/mol
Entropy at 298.15 K (vibrations below 60 cm^-1 counted as 60): 520.2 J/(mol K)
Rotational constants (GHz): 0.635, 0.352, 0.264

30
C10H13F3N4
F -2.722 1.024 -1.435
C -1.456 1.298 -1.733
F -1.278 1.001 -3.023
F -1.322 2.640 -1.629
N -0.560 0.570 -0.931
C 0.819 0.647 -1.421
C 1.482 -0.702 -1.484
C 0.773 -1.880 -1.747
N 1.375 -3.057 -1.826
N 2.699 -3.106 -1.652
C 3.333 -1.966 -1.415
N 2.792 -0.745 -1.315
C -0.636 0.852 0.515
C -2.005 0.674 1.170
C -1.677 0.630 2.669
C -0.218 0.125 2.768
C 0.227 -0.118 1.322
H 1.429 1.300 -0.794
H 0.835 1.067 -2.425
H -0.298 -1.873 -1.884
H 4.403 -2.044 -1.284
H -0.282 1.876 0.699
H -2.427 -0.275 0.835
H -2.711 1.461 0.923
H -2.373 -0.012 3.205
H -1.764 1.625 3.102
H 0.415 0.879 3.234
H -0.129 -0.779 3.366
H 1.298 0.025 1.183
H -0.021 -1.135 1.009

**FC(F)(F)[N@]1[C@H]2[C@H](CSc3cnsc3)CC[C@H]21, C10H11F3N2S2**

Harmonic vibrations (cm^-1): 15, 28, 38, 59, 79, 107, 151, 175, 184, 265, 271, 283, 308, 362, 380, 418, 436, 487, 509, 579, 616, 637, 641, 677, 692, 696, 756, 793, 805, 812, 826, 850, 870, 898, 913, 917, 938, 942, 973, 1006, 1045, 1057, 1069, 1098, 1108, 1142, 1178, 1188, 1210, 1220, 1228, 1233, 1251, 1264, 1304, 1317, 1324, 1332, 1350, 1363, 1379, 1393, 1436, 1463, 1488, 1502, 1518, 3041, 3054, 3068, 3076, 3102, 3109, 3132, 3199, 3200, 3207, 3245
Zero-point energy: 540 kJ/mol
Entropy at 298.15 K (vibrations below 60 cm^-1 counted as 60): 528.0 J/(mol K)
Rotational constants (GHz): 0.653, 0.205, 0.180

28
C10H11F3N2S2
F 0.601 2.367 -2.690
C 1.649 2.148 -1.899
F 1.680 3.167 -1.013
F 2.757 2.249 -2.631
N 1.562 0.866 -1.332
C 0.786 0.768 -0.086
C 0.200 -0.608 0.121
C -0.272 -0.774 1.560
S -1.604 0.354 2.069
C -2.876 -0.144 0.962
C -3.147 0.461 -0.297
N -4.156 -0.033 -0.984
S -4.835 -1.264 -0.127
C -3.779 -1.154 1.193
C 1.381 -1.553 -0.192
C 2.656 -0.766 0.164
C 2.265 0.673 -0.052
H 0.269 1.650 0.262
H -0.635 -0.794 -0.557
H 0.540 -0.562 2.259
H -0.602 -1.798 1.733
H -2.583 1.287 -0.710
H -3.848 -1.790 2.061
H 1.306 -2.491 0.357
H 1.381 -1.784 -1.253
H 3.508 -1.065 -0.445
H 2.928 -0.899 1.212
H 2.867 1.490 0.316